**Reaction enthalpies from bond strengths, calculated (isolated molecules, 298.15 K, bond dissociation enthalpies in kcal/mol, from a machine-learned potential, ±0.5 kcal/mol)**

COC(=O)NCCO + water (O) → methyl hydroperoxide (COO) + O=CNCCO
Broken: O-C in COC(=O)NCCO 100.0, O-H in water (O) 118.6
Formed: O-O in methyl hydroperoxide (COO) 44.1, C-H in O=CNCCO 95.0
ΔH = 218.6 - 139.1 = 79.5 kcal/mol

3-isopropenylpyridine (C=C(C)c1cccnc1) + hydrogen bromide (Br) → C=C(C)c1cccnc1Br + hydrogen ([H][H])
Broken: C-H in 3-isopropenylpyridine (C=C(C)c1cccnc1) 105.6, Br-H in hydrogen bromide (Br) 87.2
Formed: C-Br in C=C(C)c1cccnc1Br 74.5, H-H in hydrogen ([H][H]) 104.1
ΔH = 192.8 - 178.6 = 14.2 kcal/mol

NCNc1nn[nH]n1 + hydrogen bromide (Br) → NCBr + Nc1nn[nH]n1
Broken: C-N in NCNc1nn[nH]n1 76.5, Br-H in hydrogen bromide (Br) 87.2
Formed: C-Br in NCBr 68.1, N-H in Nc1nn[nH]n1 97.4
ΔH = 163.7 - 165.5 = -1.8 kcal/mol

COC(=O)C(O)C1CC1 + hydrogen chloride (Cl) → chlorocyclopropane (ClC1CC1) + COC(=O)CO
Broken: C-C in COC(=O)C(O)C1CC1 85.2, Cl-H in hydrogen chloride (Cl) 103.0
Formed: C-Cl in chlorocyclopropane (ClC1CC1) 91.7, C-H in COC(=O)CO 84.8
ΔH = 188.2 - 176.5 = 11.7 kcal/mol

CC#CCC(=O)O + hydrogen sulfide (S) → CC#CCS + formic acid (O=CO)
Broken: C-C in CC#CCC(=O)O 79.0, S-H in hydrogen sulfide (S) 90.9
Formed: C-S in CC#CCS 61.4, C-H in formic acid (O=CO) 98.4
ΔH = 169.9 - 159.8 = 10.1 kcal/mol